Electron affinities of radicals, computed (gas phase, 298.15 K, from a machine-learned potential, ±0.5 kcal/mol)

radical	anion	electron affinity (kcal/mol)
COP(=O)(OC)OC=CC[NH]	COP(=O)(OC)OC=CC[NH-]	29.1
COP(=O)(OC)OC=CC[O]	COP(=O)(OC)OC=CC[O-]	52.3
[CH2]C(=O)C=CP(=O)(OC)OC	[CH2-]C(=O)C=CP(=O)(OC)OC	56.7
COOC=CC([NH])=O	COOC=CC([NH-])=O	68.2